Calculated enthalpies of isomers (gas phase, 298.15 K, machine-learned potential, ±0.19 kcal/mol)

**C8H14O**

isomer: relative enthalpy (kcal/mol)
C1C[C@@H]2CC[C@@H]2CCO1: 0.0
C1C[C@@H]2CC[C@H]2CCO1: 0.8

**C3H8N2O**

N/N=C/CCO: 0.0
N/N=C\CCO: 1.8

**C11H14N6O4**

CCOc1oc(CO)nc1N(C)c1ncnc(/C=N/O)n1: 0.0
CCOc1oc(CO)nc1N(C)c1ncnc(/C=N\O)n1: 0.1

**C13H22S**

C1CC[C@@H]2CCCS[C@@]23CC[C@@H]3CC1: 0.0
C1CC[C@@H]2CCCS[C@]23CC[C@@H]3CC1: 0.8
C1CC[C@@H]2CCCS[C@@]23CC[C@H]3CC1: 1.2
C1CC[C@@H]2CCCS[C@]23CC[C@H]3CC1: 1.3

**C3H5F3N2O**

NC/C(=N\O)C(F)(F)F: 0.0
NC/C(=N/O)C(F)(F)F: 2.8

**C5H10O3**

OCC/C=C/COO: 0.0
OCC/C=C\COO: 0.6